Effects of one substituent (computed, isolated molecules, 298.15 K, from a machine-learned potential, ±0.02 eV)

Bond dissociation enthalpy

substituent      molecule                product                         bond dissociation enthalpy (eV)
isopropyl        COOc1ccc(C(C)C)cc1      COOc1c[c]c(C(C)C)cc1 + [H]      4.853
H                COOc1ccccc1             COOc1c[c]ccc1 + [H]             4.883
phenyl           COOc1ccc(-c2ccccc2)cc1  COOc1c[c]c(-c2ccccc2)cc1 + [H]  4.883
hydroxy          COOc1ccc(O)cc1          COOc1c[c]c(O)cc1 + [H]          4.908
methoxycarbonyl  COOc1ccc(C(=O)OC)cc1    COOc1c[c]c(C(=O)OC)cc1 + [H]    4.928
acetoxy          COOc1ccc(OC(C)=O)cc1    COOc1c[c]c(OC(C)=O)cc1 + [H]    4.940
bromo            COOc1ccc(Br)cc1         COOc1c[c]c(Br)cc1 + [H]         4.941
trifluoromethyl  COOc1ccc(C(F)(F)F)cc1   COOc1c[c]c(C(F)(F)F)cc1 + [H]   4.950

Deprotonation enthalpy

substituent      molecule                product                     deprotonation enthalpy (eV)
4-cyanophenyl    N#Cc1ccc(CC(=O)CCO)cc1  N#Cc1ccc([CH-]C(=O)CCO)cc1  14.247
carbamoyl        NC(=O)CC(=O)CCO         NC(=O)[CH-]C(=O)CCO         14.408
dihydroxyboryl   O=C(CCO)CB(O)O          O=C([CH-]B(O)O)CCO          14.687
trifluoromethyl  O=C(CCO)CC(F)(F)F       O=C([CH-]C(F)(F)F)CCO       14.720
methylsulfinyl   CS(=O)CC(=O)CCO         CS(=O)[CH-]C(=O)CCO         14.723
difluoromethyl   O=C(CCO)CC(F)F          O=C([CH-]C(F)F)CCO          14.768
cyanomethyl      N#CCCC(=O)CCO           N#CC[CH-]C(=O)CCO           14.874
2-thienyl        O=C(CCO)Cc1cccs1        O=C([CH-]c1cccs1)CCO        14.875
bromo            O=C(CBr)CCO             O=C([CH-]Br)CCO             15.053
vinyl            C=CCC(=O)CCO            C=C[CH-]C(=O)CCO            15.223
fluoro           O=C(CF)CCO              O=C([CH-]F)CCO              15.319
dimethylamino    CN(C)CC(=O)CCO          CN(C)[CH-]C(=O)CCO          15.352
2-oxopropyl      CC(=O)CCC(=O)CCO        CC(=O)C[CH-]C(=O)CCO        15.368
isopropyl        CC(C)CC(=O)CCO          CC(C)[CH-]C(=O)CCO          15.388
methyl           CCC(=O)CCO              C[CH-]C(=O)CCO              15.472
H                CC(=O)CCO               [CH2-]C(=O)CCO              15.502

Proton affinity

substituent      molecule                         product                              proton affinity (eV)
nitro            O=[N+]([O-])c1ccc(Cc2ccccc2)nn1  O=[N+]([O-])c1ccc(Cc2ccccc2)[nH+]n1  9.377
cyano            N#Cc1ccc(Cc2ccccc2)nn1           N#Cc1ccc(Cc2ccccc2)[nH+]n1           9.435
methylsulfonyl   CS(=O)(=O)c1ccc(Cc2ccccc2)nn1    CS(=O)(=O)c1ccc(Cc2ccccc2)[nH+]n1    9.568
trifluoromethyl  FC(F)(F)c1ccc(Cc2ccccc2)nn1      FC(F)(F)c1ccc(Cc2ccccc2)[nH+]n1      9.569
carboxy          O=C(O)c1ccc(Cc2ccccc2)nn1        O=C(O)c1ccc(Cc2ccccc2)[nH+]n1        9.604
fluoro           Fc1ccc(Cc2ccccc2)nn1             Fc1ccc(Cc2ccccc2)[nH+]n1             9.672
formyl           O=Cc1ccc(Cc2ccccc2)nn1           O=Cc1ccc(Cc2ccccc2)[nH+]n1           9.674
chloro           Clc1ccc(Cc2ccccc2)nn1            Clc1ccc(Cc2ccccc2)[nH+]n1            9.734
carbamoyl        NC(=O)c1ccc(Cc2ccccc2)nn1        NC(=O)c1ccc(Cc2ccccc2)[nH+]n1        9.748
bromo            Brc1ccc(Cc2ccccc2)nn1            Brc1ccc(Cc2ccccc2)[nH+]n1            9.752
acetyl           CC(=O)c1ccc(Cc2ccccc2)nn1        CC(=O)c1ccc(Cc2ccccc2)[nH+]n1        9.789
methoxycarbonyl  COC(=O)c1ccc(Cc2ccccc2)nn1       COC(=O)c1ccc(Cc2ccccc2)[nH+]n1       9.870
ethynyl          C#Cc1ccc(Cc2ccccc2)nn1           C#Cc1ccc(Cc2ccccc2)[nH+]n1           9.901
hydroxy          Oc1ccc(Cc2ccccc2)nn1             Oc1ccc(Cc2ccccc2)[nH+]n1             9.914
mercapto         Sc1ccc(Cc2ccccc2)nn1             Sc1ccc(Cc2ccccc2)[nH+]n1             9.924
H                c1ccc(Cc2cccnn2)cc1              c1ccc(Cc2cccn[nH+]2)cc1              9.933
acetoxy          CC(=O)Oc1ccc(Cc2ccccc2)nn1       CC(=O)Oc1ccc(Cc2ccccc2)[nH+]n1       9.957
hydroxymethyl    OCc1ccc(Cc2ccccc2)nn1            OCc1ccc(Cc2ccccc2)[nH+]n1            10.000
acetamido        CC(=O)Nc1ccc(Cc2ccccc2)nn1       CC(=O)Nc1ccc(Cc2ccccc2)[nH+]n1       10.045
vinyl            C=Cc1ccc(Cc2ccccc2)nn1           C=Cc1ccc(Cc2ccccc2)[nH+]n1           10.058
methylthio       CSc1ccc(Cc2ccccc2)nn1            CSc1ccc(Cc2ccccc2)[nH+]n1            10.073
methoxy          COc1ccc(Cc2ccccc2)nn1            COc1ccc(Cc2ccccc2)[nH+]n1            10.076
methyl           Cc1ccc(Cc2ccccc2)nn1             Cc1ccc(Cc2ccccc2)[nH+]n1             10.088
ethyl            CCc1ccc(Cc2ccccc2)nn1            CCc1ccc(Cc2ccccc2)[nH+]n1            10.116
isopropyl        CC(C)c1ccc(Cc2ccccc2)nn1         CC(C)c1ccc(Cc2ccccc2)[nH+]n1         10.141
cyclopropyl      c1ccc(Cc2ccc(C3CC3)nn2)cc1       c1ccc(Cc2ccc(C3CC3)n[nH+]2)cc1       10.147
aminomethyl      NCc1ccc(Cc2ccccc2)nn1            NCc1ccc(Cc2ccccc2)[nH+]n1            10.154
tert-butyl       CC(C)(C)c1ccc(Cc2ccccc2)nn1      CC(C)(C)c1ccc(Cc2ccccc2)[nH+]n1      10.167
amino            Nc1ccc(Cc2ccccc2)nn1             Nc1ccc(Cc2ccccc2)[nH+]n1             10.223
dimethylamino    CN(C)c1ccc(Cc2ccccc2)nn1         CN(C)c1ccc(Cc2ccccc2)[nH+]n1         10.407